Acidities of O=C(O)C(=O)c1ncsn1 (calculated, gas phase, 298.15 K, ±0.5 kcal/mol)

{"ion_formed": "O=C([O-])C(=O)c1ncsn1", "atom": "O", "deprotonation_enthalpy_kcal_per_mol": 328.8}